**Calculated geometry of COC(=O)[C@H]1CCC=C[C@@H]1c1ccc(N)cc1, C14H17NO2 (gas phase, Å, at the energy minimum)**

Rotational constants (GHz): 0.640, 0.347, 0.256

34
COC(=O)[C@H]1CCC=C[C@@H]1c1ccc(N)cc1 C14H17NO2
H -1.3255 -2.4571 3.7047
C 2.0050 0.5135 -1.4411
H 2.4950 -2.2719 -0.3034
C 2.4990 -1.5054 0.4749
O -0.4283 -2.6273 0.1522
C 0.8150 -0.2404 -0.9078
H -1.4774 3.7071 0.1105
C -2.8122 0.8929 -1.2084
C -2.7620 2.1948 -0.7109
H 1.8176 1.1734 -2.2799
H -4.6552 2.7019 -1.2305
H 0.5585 2.3371 -0.0343
C 3.5989 -0.4889 0.1987
C 0.0737 -1.8113 0.8855
C -1.6593 0.1209 -1.2816
C -0.3865 1.9217 -0.3626
O -0.2203 -1.7167 2.1917
H -0.8286 -3.6791 2.4992
H 3.7940 0.1071 1.0956
N -3.9295 2.9555 -0.5810
C 3.2385 0.4190 -0.9407
H 4.0311 1.0160 -1.3751
H -2.1241 -2.5367 2.1091
H 1.1399 -0.0089 1.2125
H -3.7587 0.4825 -1.5367
C -0.4274 0.6201 -0.8635
C -1.5326 2.7005 -0.2846
H 0.6057 -1.0861 -1.5696
C 1.1305 -0.8173 0.4783
H 4.5329 -1.0061 -0.0287
H 2.6726 -2.0049 1.4289
H -1.7183 -0.8907 -1.6616
H -3.7716 3.9496 -0.5895
C -1.1903 -2.6652 2.6497